Computed positions (Å) and forces (eV/Å, ±0.009), distorted molecules. Atoms in the order of the SMILES, hydrogens last

C=C[C@@H](C)C[C@H](C=C)N(C)C:

Energy above the relaxed shape: 0.64 eV

Positions:
C1 3.44 0.59 2.08
C2 2.72 1.07 0.99
C3 1.24 0.96 0.90
C4 0.61 2.39 0.83
C5 0.84 0.12 -0.32
C6 -0.66 -0.10 -0.46
C7 -1.23 -0.91 0.77
C8 -2.25 -0.50 1.44
N9 -0.96 -0.70 -1.76
C10 -0.46 -2.08 -1.88
C11 -2.37 -0.68 -2.06
H12 4.52 0.66 2.03
H13 2.94 0.06 2.86
H14 3.23 1.51 0.19
H15 0.83 0.51 1.82
H16 0.98 2.99 1.69
H17 -0.41 2.35 0.87
H18 0.95 2.90 -0.08
H19 1.38 -0.81 -0.19
H20 1.16 0.63 -1.22
H21 -1.16 0.87 -0.45
H22 -0.68 -1.83 0.98
H23 -2.58 -1.10 2.21
H24 -2.82 0.40 1.18
H25 -0.66 -2.40 -2.95
H26 -0.99 -2.80 -1.25
H27 0.56 -2.17 -1.68
H28 -2.51 -0.99 -3.12
H29 -2.96 -1.32 -1.37
H30 -2.73 0.35 -2.01

Forces:
C1 -0.78 1.06 -3.04
C2 0.38 -1.82 3.38
C3 -0.91 1.01 -0.04
C4 3.67 0.11 0.28
C5 0.25 0.54 0.66
C6 -0.71 -0.93 1.12
C7 3.00 0.49 -3.13
C8 -1.69 1.50 -0.05
N9 0.51 -0.57 0.15
C10 -2.22 0.11 -1.83
C11 -0.05 -0.22 -0.84
H12 -0.14 -0.07 0.40
H13 -0.06 -0.04 0.40
H14 0.68 0.64 -0.97
H15 0.31 -0.12 -0.28
H16 -0.27 -0.37 -0.50
H17 -2.84 -0.04 0.01
H18 -0.24 -0.17 0.21
H19 -0.04 -0.36 -0.39
H20 0.22 -0.14 -0.09
H21 0.00 -0.06 -0.05
H22 -0.24 0.08 0.24
H23 -0.98 -0.96 1.78
H24 0.39 -0.30 0.15
H25 0.37 0.28 1.20
H26 -0.21 0.00 0.17
H27 1.78 0.08 0.25
H28 -0.04 -0.01 0.97
H29 -0.03 0.23 -0.38
H30 -0.13 0.03 0.22

COC(=O)c1ccc(C(F)(F)F)cc1:

Energy above the relaxed shape: 8.09 eV

Positions:
C1 -3.13 1.42 -2.16
O2 -2.35 0.70 -1.65
C3 -1.14 1.35 -1.05
O4 -1.18 2.56 -1.32
C5 -0.27 0.72 -0.21
C6 0.99 1.15 0.27
C7 1.89 0.30 0.84
C8 1.38 -1.00 1.19
C9 2.67 -1.74 1.94
F10 3.33 -2.24 1.13
F11 3.29 -1.18 2.94
F12 2.06 -3.00 2.45
C13 0.45 -1.80 0.52
C14 -0.59 -0.80 0.12
H15 -3.45 2.22 -1.67
H16 -2.71 1.94 -3.06
H17 -3.99 0.94 -2.33
H18 1.03 2.26 0.08
H19 2.56 0.78 1.39
H20 0.28 -2.73 0.98
H21 -1.45 -1.50 -0.38

Forces:
C1 -5.39 8.71 -8.39
O2 13.14 -10.48 9.27
C3 -5.87 5.23 -3.78
O4 1.56 -1.66 0.91
C5 1.34 -8.53 2.91
C6 -2.69 2.55 -2.40
C7 -5.21 -2.02 -0.21
C8 6.49 -0.09 0.37
C9 -10.94 -0.08 5.48
F10 8.41 -2.82 -8.12
F11 0.32 0.76 0.16
F12 -0.22 1.56 1.14
C13 -1.73 6.11 2.10
C14 0.44 -2.19 -3.56
H15 -1.06 3.70 2.89
H16 -0.61 -0.42 -0.41
H17 -3.31 -2.20 -1.57
H18 1.11 -1.04 0.39
H19 3.51 1.20 2.13
H20 -0.53 -1.23 -0.43
H21 1.23 2.94 1.13

C=C/C=C(\OC)C(=O)c1ccc([N+](=O)[O-])cc1:

Energy above the relaxed shape: 7.37 eV

Positions:
C1 -2.95 0.22 -3.05
C2 -2.20 0.98 -2.32
C3 -1.59 0.72 -1.21
C4 -0.73 1.50 -0.33
O5 -1.04 2.96 -0.76
C6 0.19 3.82 -0.41
C7 -0.13 1.16 0.81
O8 -0.07 1.95 1.93
C9 0.45 -0.11 0.96
C10 1.02 -0.80 -0.17
C11 1.79 -1.89 0.06
C12 1.53 -2.66 1.39
N13 2.29 -3.99 1.50
O14 2.70 -4.44 0.58
O15 2.30 -4.37 2.83
C16 1.04 -2.02 2.49
C17 0.46 -0.70 2.29
H18 -2.98 -0.79 -2.80
H19 -3.56 0.38 -3.91
H20 -2.30 2.07 -2.54
H21 -1.42 -0.28 -0.84
H22 -0.10 4.86 -1.01
H23 0.12 4.20 0.68
H24 0.96 3.31 -0.72
H25 1.05 -0.30 -0.96
H26 2.15 -2.56 -0.77
H27 0.94 -2.50 3.50
H28 0.06 -0.31 3.02

Forces:
C1 -1.58 -2.97 -1.62
C2 -2.68 7.06 -4.12
C3 7.41 -2.35 8.74
C4 -6.63 4.92 -7.96
O5 3.38 -1.81 2.52
C6 -8.15 5.52 1.16
C7 1.36 3.22 8.42
O8 -0.38 -2.52 -4.94
C9 0.70 -3.49 2.02
C10 0.24 -1.99 7.89
C11 -1.66 -5.03 1.72
C12 2.65 1.68 -2.91
N13 -5.22 5.31 12.07
O14 3.90 -4.81 -6.87
O15 0.61 0.21 -5.07
C16 -1.59 1.22 0.55
C17 4.68 -5.06 -9.00
H18 -0.03 -1.79 0.51
H19 0.05 1.11 -0.34
H20 0.55 -0.75 -0.04
H21 -0.80 -0.85 -0.43
H22 1.30 -2.84 1.05
H23 0.55 -1.33 -1.55
H24 4.59 -2.20 -1.45
H25 0.21 3.69 -6.89
H26 0.09 1.18 0.95
H27 0.34 0.40 -1.26
H28 -3.87 4.29 6.85